Electron affinities of radicals (computed, gas phase, 298.15 K, ±0.6 kcal/mol)

radical	anion	electron affinity (kcal/mol)
ClC1=NC(Cc2ccccc2)=C[N]1	Clc1nc(Cc2ccccc2)c[n-]1	67.1